Isomers (calculated, isolated molecules, 298.15 K)

C9H8N8O3S (±4 kJ/mol):

| isomer | enthalpy above the lowest of these (kJ/mol) |
| --- | --- |
| CCOc1nc2nsnc2c(N)c1C(=O)Nc1nnon1 | 22 |
| NNc1nnc(C(=O)O)n1[C@H](O)c1cc2nnsc2cn1 | 0 |

C13H16N2O3 (±1.2 kJ/mol):

| isomer | enthalpy above the lowest of these (kJ/mol) |
| --- | --- |
| O/N=C(/O[C@]12CCO[C@@H]1CNC2)c1ccccc1 | 65 |
| O/N=C(\O[C@]12CCO[C@@H]1CNC2)c1ccccc1 | 60 |
| O/N=C(\O[C@]12CCO[C@H]1CNC2)c1ccccc1 | 5 |
| O/N=C(/O[C@]12CCO[C@H]1CNC2)c1ccccc1 | 0 |

C9H13N (±1.9 kJ/mol):

| isomer | enthalpy above the lowest of these (kJ/mol) |
| --- | --- |
| C#CC[C@H]1CCC=C1CN | 68 |
| C#C[C@H]1CCC=C[C@@H]1CN | 59 |
| CC#C[C@H]1CCC=C1CN | 56 |
| C#CC[C@H]1CCC=C[C@@H]1N | 53 |
| CC#C[C@H]1C=CCC[C@@H]1N | 38 |
| CC(C)[C@H]1C=C(CC#N)C1 | 0 |

C16H25N3O3S (±4 kJ/mol):

| isomer | enthalpy above the lowest of these (kJ/mol) |
| --- | --- |
| CO[C@]1([N+](=O)[O-])CC[C@H](SC[C@H]2Cc3[nH]nc(C(C)C)c3C2)C1 | 339 |
| C[C@H]1CC[C@H]2CCNC[C@@H]2C[C@H]1S(=O)(=O)c1cccn1C(N)=O | 0 |

C10H11NO2S (±3 kJ/mol):

| isomer | enthalpy above the lowest of these (kJ/mol) |
| --- | --- |
| C#CCNc1cccc(S(C)(=O)=O)c1 | 279 |
| C#CCNS(=O)(=O)c1cccc(C)c1 | 261 |
| C#Cc1cccc(NCS(C)(=O)=O)c1 | 258 |
| C#Cc1cccc(S(=O)(=O)NCC)c1 | 248 |
| Cc1cccc2cc(S(C)(=O)=O)[nH]c12 | 64 |
| Cc1ccc2c(S(C)(=O)=O)c[nH]c2c1 | 58 |
| Cc1c[nH]c2cc(S(C)(=O)=O)ccc12 | 58 |
| CSc1cccc(NC(=O)CC=O)c1 | 46 |
| Cc1cc2cccc(S(C)(=O)=O)c2[nH]1 | 39 |
| CSc1cc(C=O)cc(NC(C)=O)c1 | 27 |
| CSc1cc(C(N)=O)ccc1C(C)=O | 14 |
| CC(=O)Nc1c(S)cccc1C(C)=O | 0 |

C5H9BrO2 (±1.5 kJ/mol):

| isomer | enthalpy above the lowest of these (kJ/mol) |
| --- | --- |
| CO[C@]1(Br)CCOC1 | 45 |
| CO[C@H]1CO[C@H](Br)C1 | 38 |
| CO[C@H]1C[C@H](Br)CO1 | 20 |
| OC[C@H]1C[C@H](Br)CO1 | 3 |
| OC[C@H]1CO[C@@H](Br)C1 | 0 |

C8H10ClNO2 (±0.9 kJ/mol):

| isomer | enthalpy above the lowest of these (kJ/mol) |
| --- | --- |
| O=C1NC(=O)[C@H](C2CCC2)[C@@H]1Cl | 3 |
| O=C1NC(=O)[C@H](C2CCC2)[C@H]1Cl | 0 |

C9H8O2 (±2 kJ/mol):

| isomer | enthalpy above the lowest of these (kJ/mol) |
| --- | --- |
| C#CCO/C=C/c1ccco1 | 234 |
| Cc1ccc(-c2ccco2)o1 | 0 |